Relaxed molecules: calculated positions (Å); atoms in no particular order

atom x y z
P1 0.44 -0.74 -0.47
H2 0.25 0.62 -2.46
H3 -0.62 -2.11 -2.16
H4 -1.05 1.03 -1.32
H5 -0.83 -2.80 -0.55
H6 1.84 0.83 1.04
H7 -1.85 -1.44 -1.07
C8 -0.85 -1.87 -1.12
C9 1.18 1.26 1.80
C10 -0.39 -0.35 1.13
N11 -0.03 0.48 2.03
C12 0.00 0.78 -1.41
H13 -1.30 -0.91 1.35
H14 0.90 2.27 1.50
H15 0.59 1.62 -1.04
H16 1.72 1.33 2.74

SMILES: C/N=C\P(C)C

---

atom x y z
Cl1 2.57 -2.87 -0.35
H2 -1.53 1.89 3.70
C3 -1.00 1.06 3.25
H4 1.70 -0.81 -3.42
H5 3.20 0.95 -2.53
H6 -0.17 -2.18 -0.02
C7 0.35 -1.97 0.92
H8 -3.17 -0.48 0.45
H9 1.81 -0.68 0.00
C10 -2.13 -0.48 0.12
C11 1.33 -0.09 -2.71
C12 0.36 1.74 -0.86
H13 2.36 -1.44 1.51
H14 -2.22 1.61 -0.42
H15 0.01 1.35 2.98
C16 -0.50 0.76 -1.36
N17 -0.23 -0.92 1.72
H18 -1.92 -1.43 -0.35
H19 -0.02 2.45 -0.13
C20 -1.27 -0.30 1.34
C21 1.78 -1.58 0.60
H22 -2.59 0.50 -1.73
C23 2.17 0.89 -2.20
H24 2.33 2.58 -0.88
C25 1.68 1.81 -1.28
H26 -0.95 0.21 3.92
O27 -1.75 0.73 2.08
C28 -1.92 0.67 -0.89
H29 -0.65 -0.92 -2.69
C30 0.01 -0.15 -2.29
H31 0.36 -2.89 1.51

SMILES: CO/C(CCc1ccccc1)=N/CCCl

---

atom x y z
C1 -2.32 2.63 -1.02
C2 1.56 1.29 0.35
P3 0.43 -2.66 1.22
H4 -0.49 2.33 1.82
C5 0.83 -1.17 0.22
C6 2.08 -3.39 1.53
H7 -0.44 -4.75 0.41
H8 -2.70 3.06 1.05
H9 0.59 1.34 -2.20
H10 -1.62 2.08 -2.98
H11 2.65 -3.49 0.60
C12 -0.73 2.27 0.76
C13 -1.98 2.69 0.33
H14 1.95 -4.37 1.98
C15 0.22 1.78 -0.13
H16 -1.11 -3.40 -0.50
C17 1.46 -0.07 1.06
Br18 1.96 -1.52 -1.37
H19 1.99 2.00 1.05
H20 0.54 -3.96 -0.86
H21 -4.05 3.67 -0.86
C22 -0.19 -3.80 -0.06
H23 2.25 1.21 -0.49
H24 -0.10 -0.82 -0.22
H25 0.84 0.04 1.95
C26 -1.37 2.14 -1.92
H27 2.46 -0.38 1.39
C28 -0.12 1.72 -1.48
H29 -3.64 3.28 -2.41
H30 2.64 -2.77 2.23
N31 -3.60 3.00 -1.45

SMILES: CP(C)[C@H](Br)CCc1ccc(N)cc1

---

atom x y z
H1 0.24 -0.78 2.42
S2 -3.01 -1.24 0.95
N3 1.68 2.37 -2.80
H4 -1.32 -0.52 -1.20
C5 -0.70 -0.49 -0.32
H6 -3.91 -1.84 3.13
C7 0.58 -0.13 -0.49
H8 0.34 0.23 -2.59
O9 2.79 1.68 -0.97
H10 1.85 -0.59 -2.14
H11 0.95 2.23 -3.47
C12 -1.76 -1.36 3.17
O13 1.46 -0.09 0.54
H14 2.19 3.24 -2.81
H15 -1.55 -1.50 4.22
C16 -1.32 -0.86 0.94
C17 1.14 0.20 -1.85
H18 2.21 0.47 0.26
C19 1.94 1.48 -1.83
C20 -3.01 -1.55 2.63
C21 -0.80 -0.97 2.21

SMILES: NC(=O)C/C(O)=C/c1cccs1